Reaction thermochemistry, computed (gas phase, 298.15 K, ±0.6 kcal/mol):

reaction	heat of reaction (kcal/mol)	ΔG (kcal/mol)
O=C(O)C1COC(S)C1 ⇌ SC1CCCO1 + O=C=O	-6.1	-17.1